## Molecules in contact, calculated (gas phase, best geometry found, against the relaxed molecules far apart, ±0.4 kJ/mol)

pair: binding energy (kJ/mol), closest contact
- COC=O with Fc1ccccc1: 14, H···F 2.83 Å
- C[P@@H]Cl with CC(C)=O: 21, H···O 2.54 Å
- C[C@@H](O)C(=O)O with C=C: 19, H···C 2.35 Å
- O/C=C/CBr with C=C: 17, H···C 2.40 Å
- OB(O)[C@@H]1CO1 with CF: 13, H···F 1.97 Å
- c1cc[nH+]cc1 with O=C=O: 29, H···O 1.90 Å
- NC=S with CC(N)=O: 43, H···O 1.84 Å
- c1cc[nH+]cc1 with CN: 95, H···N 1.64 Å
- CNC(C)=O with CBr: 22, O···H 2.22 Å
- C=CC[P@@H]CCl with CO: 16, H···H 2.39 Å
- OCCN=C=S with CNC(C)=O: 50, H···O 1.73 Å
- COC=O with c1ccccc1: 13, H···C 2.82 Å